## Calculated conformers (gas phase, atoms numbered as in the SMILES, hydrogens last, ±0.004 eV)

### COC[C@H]1CC[C@@H](C2CCC2)C1=O

conformer,shape,energy above the lowest (eV)
1,C1-O2-C3-C4 -173°; O2-C3-C4-C5 -54°; C6-C7-C8-C9 -48°,0.000
2,C1-O2-C3-C4 -174°; O2-C3-C4-C5 -54°; C6-C7-C8-C9 -170°,0.000
3,C1-O2-C3-C4 -174°; O2-C3-C4-C5 -53°; C6-C7-C8-C9 176°,0.018
4,C1-O2-C3-C4 178°; O2-C3-C4-C5 64°; C6-C7-C8-C9 -71°,0.022
5,C1-O2-C3-C4 -173°; O2-C3-C4-C5 -54°; C6-C7-C8-C9 42°,0.027

### CC[C@H]1CCC[C@H](C(=O)C[C@H](N)c2nc(Cl)nn2C#C/C=N\O)O1

conformer,shape,energy above the lowest (eV)
1,C1-C2-C3-C4 68°; C6-C7-C8-O9 73°; C7-C8-C10-C11 166°; C8-C10-C11-N12 64°; C10-C11-N12-H41 -70°; C2 on C3 axial; C8 on C7 equatorial; hydrogen bond N12-H···O9 2.21 Å; hydrogen bond N12-H···O23 2.30 Å,0.000
2,C1-C2-C3-C4 70°; C6-C7-C8-O9 79°; C7-C8-C10-C11 -99°; C8-C10-C11-N12 -164°; C10-C11-N12-H41 -72°; C2 on C3 axial; C8 on C7 equatorial,0.051
3,C1-C2-C3-C4 70°; C6-C7-C8-O9 40°; C7-C8-C10-C11 176°; C8-C10-C11-N12 73°; C10-C11-N12-H41 -68°; C2 on C3 axial; C8 on C7 equatorial,0.094
4,C1-C2-C3-C4 -67°; C6-C7-C8-O9 35°; C7-C8-C10-C11 -79°; C8-C10-C11-N12 -164°; C10-C11-N12-H41 -177°,0.152
5,C1-C2-C3-C4 70°; C6-C7-C8-O9 54°; C7-C8-C10-C11 171°; C8-C10-C11-N12 173°; C10-C11-N12-H41 171°,0.269

### CC[C@H]1CCC[C@H](C(=O)C[C@@H](N)c2nc(Cl)nn2C#C/C=N\O)O1

conformer,shape,energy above the lowest (eV)
1,C1-C2-C3-C4 172°; C6-C7-C8-O9 13°; C7-C8-C10-C11 -106°; C8-C10-C11-N12 64°; C10-C11-N12-H41 60°; C2 on C3 equatorial; C8 on C7 axial; hydrogen bond O23-H···O24 2.00 Å,0.000
2,C1-C2-C3-C4 -177°; C6-C7-C8-O9 101°; C7-C8-C10-C11 -113°; C8-C10-C11-N12 -68°; C10-C11-N12-H41 167°; C2 on C3 axial; C8 on C7 equatorial; hydrogen bond N12-H···O9 2.25 Å,0.165
3,C1-C2-C3-C4 -68°; C6-C7-C8-O9 23°; C7-C8-C10-C11 -157°; C8-C10-C11-N12 -66°; C10-C11-N12-H41 -168°; hydrogen bond N12-H···O9 2.22 Å,0.281
4,C1-C2-C3-C4 67°; C6-C7-C8-O9 69°; C7-C8-C10-C11 177°; C8-C10-C11-N12 67°; C10-C11-N12-H41 -65°; C2 on C3 axial; C8 on C7 equatorial; hydrogen bond N12-H···O9 2.26 Å,0.292
5,C1-C2-C3-C4 -60°; C6-C7-C8-O9 -132°; C7-C8-C10-C11 169°; C8-C10-C11-N12 68°; C10-C11-N12-H41 -62°; C2 on C3 equatorial; C8 on C7 axial,0.328

### CC[C@H]1CCC[C@@H](C(=O)C[C@H](N)c2nc(Cl)nn2C#C/C=N/O)O1

conformer,shape,energy above the lowest (eV)
1,C1-C2-C3-C4 -61°; C6-C7-C8-O9 -78°; C7-C8-C10-C11 -166°; C8-C10-C11-N12 -174°; C10-C11-N12-H41 -68°; C2 on C3 equatorial; C8 on C7 equatorial,0.000
2,C1-C2-C3-C4 175°; C6-C7-C8-O9 -20°; C7-C8-C10-C11 -95°; C8-C10-C11-N12 -67°; C10-C11-N12-H41 53°; C2 on C3 equatorial; C8 on C7 equatorial,0.041
3,C1-C2-C3-C4 177°; C6-C7-C8-O9 -57°; C7-C8-C10-C11 -66°; C8-C10-C11-N12 -39°; C10-C11-N12-H41 -62°; C2 on C3 equatorial; C8 on C7 equatorial,0.063
4,C1-C2-C3-C4 176°; C6-C7-C8-O9 -73°; C7-C8-C10-C11 -178°; C8-C10-C11-N12 -71°; C10-C11-N12-H41 67°; C2 on C3 equatorial; C8 on C7 equatorial,0.074
5,C1-C2-C3-C4 -60°; C6-C7-C8-O9 -34°; C7-C8-C10-C11 61°; C8-C10-C11-N12 178°; C10-C11-N12-H41 -65°; C2 on C3 equatorial; C8 on C7 equatorial,0.151

### CN(C(F)(F)c1snc(Cl)c1C(=O)O)[C@](C)(CO)C(F)(F)F

conformer,shape,energy above the lowest (eV)
1,C1-N2-C3-F4 174°; N2-C3-C6-S7 -108°; C9-C11-C12-O13 -45°; C11-C12-O14-H26 179°; C1-N2-C15-C16 -32°,0.000
2,C1-N2-C3-F4 -68°; N2-C3-C6-S7 114°; C9-C11-C12-O13 50°; C11-C12-O14-H26 7°; C1-N2-C15-C16 -37°; hydrogen bond O14-H···O18 1.80 Å,0.049
3,C1-N2-C3-F4 65°; N2-C3-C6-S7 -55°; C9-C11-C12-O13 -76°; C11-C12-O14-H26 -179°; C1-N2-C15-C16 7°,0.055
4,C1-N2-C3-F4 -54°; N2-C3-C6-S7 -143°; C9-C11-C12-O13 -104°; C11-C12-O14-H26 180°; C1-N2-C15-C16 -161°,0.098
5,C1-N2-C3-F4 -174°; N2-C3-C6-S7 -127°; C9-C11-C12-O13 -135°; C11-C12-O14-H26 -177°; C1-N2-C15-C16 -29°; hydrogen bond O18-H···O13 2.16 Å,0.110

### NCC1C=CC=CC=C1

conformer,shape,energy above the lowest (eV)
1,H10-N1-C2-C3 -57°; N1-C2-C3-C4 64°,0.000
2,H10-N1-C2-C3 -178°; N1-C2-C3-C4 68°,0.013
3,H10-N1-C2-C3 173°; N1-C2-C3-C4 59°,0.029
4,H10-N1-C2-C3 74°; N1-C2-C3-C4 63°,0.077
5,H10-N1-C2-C3 58°; N1-C2-C3-C4 -65°,0.078